Conformers, computed (isolated molecules, atoms numbered as in the SMILES, hydrogens last, from a machine-learned potential, ±0.4 kJ/mol):

C=C[C@@H](C=O)c1ccc(C)cc1

conformer,shape,ΔE (kJ/mol)
1,C1-C2-C3-C4 19°; C2-C3-C4-O5 -115°; C2-C3-C6-C7 -40°,0.0
2,C1-C2-C3-C4 125°; C2-C3-C4-O5 10°; C2-C3-C6-C7 107°,0.0
3,C1-C2-C3-C4 124°; C2-C3-C4-O5 9°; C2-C3-C6-C7 -67°,0.0
4,C1-C2-C3-C4 -135°; C2-C3-C4-O5 -55°; C2-C3-C6-C7 115°,2.4
5,C1-C2-C3-C4 -3°; C2-C3-C4-O5 15°; C2-C3-C6-C7 -54°,7.1

C[C@@H]([C@@H]1CSCO1)[C@H]1Cc2c(ccc3n[nH]cc23)CO1

conformer,shape,ΔE (kJ/mol)
1,C1-C2-C3-C4 67°; C1-C2-C8-C9 62°,0.0
2,C1-C2-C3-C4 -62°; C1-C2-C8-C9 -66°,0.1
3,C1-C2-C3-C4 -49°; C1-C2-C8-C9 167°,2.7
4,C1-C2-C3-C4 61°; C1-C2-C8-C9 175°,4.9
5,C1-C2-C3-C4 -174°; C1-C2-C8-C9 42°,5.7

C[C@@H]([C@H]1CSCO1)[C@H]1Cc2c(ccc3n[nH]cc23)CO1

conformer,shape,ΔE (kJ/mol)
1,C1-C2-C3-C4 -175°; C1-C2-C8-C9 48°,0.0
2,C1-C2-C3-C4 -180°; C1-C2-C8-C9 -64°,1.4
3,C1-C2-C3-C4 -70°; C1-C2-C8-C9 -58°,2.6
4,C1-C2-C3-C4 -178°; C1-C2-C8-C9 151°,4.2
5,C1-C2-C3-C4 -154°; C1-C2-C8-C9 62°,5.6

C=C[C@@H]1C[C@@H](C(=O)Oc2ccncc2)[C@@H]2SC[C@H]2N1

conformer,shape,ΔE (kJ/mol)
1,C1-C2-C3-C4 -10°; C4-C5-C6-O7 6°; C5-C6-O8-C9 -177°; C6-O8-C9-C10 135°; C2 on C3 axial; C6 on C5 equatorial; S16 on C15 equatorial; C17 on C18 equatorial,0.0
2,C1-C2-C3-C4 -118°; C4-C5-C6-O7 21°; C5-C6-O8-C9 -174°; C6-O8-C9-C10 59°; C2 on C3 axial; C6 on C5 equatorial; S16 on C15 equatorial; C17 on C18 equatorial,0.9
3,C1-C2-C3-C4 137°; C4-C5-C6-O7 99°; C5-C6-O8-C9 -180°; C6-O8-C9-C10 -132°; C2 on C3 axial; C6 on C5 equatorial; S16 on C15 equatorial; C17 on C18 equatorial,1.7
4,C1-C2-C3-C4 -10°; C4-C5-C6-O7 -67°; C5-C6-O8-C9 -178°; C6-O8-C9-C10 -134°; C2 on C3 axial; C6 on C5 equatorial; S16 on C15 equatorial; C17 on C18 equatorial,2.5
5,C1-C2-C3-C4 -120°; C4-C5-C6-O7 6°; C5-C6-O8-C9 -176°; C6-O8-C9-C10 133°,7.6